# Torsional profiles (computed, isolated molecules, the rest relaxed at each angle, atoms numbered as in the SMILES, hydrogens last, from a machine-learned potential, ±0.4 kJ/mol)

## C[C@@](O)(C#N)c1ccncc1

C1-C2-C6-C7 angle (degrees)  energy (kJ/mol)
0                            6.9
15                           7.9
30                           8.4
45                           6.8
60                           3.3
75                           0.9
90                           0.0
105                          0.1
120                          1.3
135                          3.6
150                          5.6
165                          6.3
180                          7.0
195                          8.1
210                          8.3
225                          6.3
240                          3.3
255                          1.2
270                          0.1
285                          0.0
300                          1.2
315                          3.8
330                          5.7
345                          6.4

## O=C(O)/C=C/Cl

O1-C2-C4-C5 angle (degrees)  energy (kJ/mol)
0                            0.0
15                           1.3
30                           5.1
45                           11.0
60                           18.0
75                           24.4
90                           27.5
105                          24.7
120                          17.8
135                          10.7
150                          5.3
165                          2.0
180                          0.9
195                          2.0
210                          5.3
225                          10.7
240                          17.8
255                          24.7
270                          27.5
285                          24.4
300                          18.0
315                          11.0
330                          5.1
345                          1.3

## C/N=C/CC#N

N2-C3-C4-C5 angle (degrees)  energy (kJ/mol)
0                            4.6
15                           5.4
30                           7.4
45                           9.5
60                           9.9
75                           8.1
90                           5.0
105                          2.0
120                          0.2
135                          0.0
150                          1.2
165                          2.9
180                          3.7
195                          2.9
210                          1.2
225                          0.0
240                          0.2
255                          2.0
270                          5.0
285                          8.1
300                          9.9
315                          9.5
330                          7.4
345                          5.4

## c1ccc(-c2cncs2)cc1

C3-C4-C5-C6 angle (degrees)  energy (kJ/mol)
0                            1.3
15                           0.6
30                           0.0
45                           1.2
60                           4.1
75                           7.2
90                           8.6
105                          7.1
120                          3.9
135                          1.1
150                          0.0
165                          0.6
180                          1.3
195                          0.6
210                          0.0
225                          1.1
240                          3.9
255                          7.1
270                          8.6
285                          7.2
300                          4.1
315                          1.2
330                          0.0
345                          0.6

## N#Cc1ccc(/C=C/c2ccccc2)cc1

C7-C8-C9-C10 angle (degrees)  energy (kJ/mol)
0                             0.0
15                            0.1
30                            1.2
45                            4.5
60                            9.7
75                            14.8
90                            17.2
105                           14.9
120                           9.6
135                           4.4
150                           1.2
165                           0.1
180                           0.0
195                           0.1
210                           1.2
225                           4.4
240                           9.6
255                           14.9
270                           17.2
285                           14.8
300                           9.7
315                           4.5
330                           1.2
345                           0.1